Bonds broken and formed, calculated (gas phase, 298.15 K, bond dissociation enthalpies in kJ/mol, ±2 kJ/mol)

CCc1cccnc1 + N → CCc1ccc(N)nc1 + [H][H]; broken C-H in CCc1cccnc1 449, N-H in N 449; formed C-N in CCc1ccc(N)nc1 437, H-H in [H][H] 435; ΔH 898 - 872 = 26 kJ/mol

CCc1cccnc1C(C)C + OO → O + CC(C)c1ncccc1CCO; broken H-C in CCc1cccnc1C(C)C 424, O-O in OO 210; formed H-O in O 496, C-O in CC(C)c1ncccc1CCO 397; ΔH 634 - 893 = -259 kJ/mol

CN(C)c1cccnc1 + CCl → C + CN(CCl)c1cccnc1; broken H-C in CN(C)c1cccnc1 377, C-Cl in CCl 350; formed H-C in C 438, C-Cl in CN(CCl)c1cccnc1 326; ΔH 727 - 764 = -37 kJ/mol